Computed enthalpies of homolysis (isolated molecules, 298.15 K, some bonds left out, machine-learned potential, ±2 kJ/mol)

CC(C)OC(=O)CN

{"bond": "C-C", "radicals_formed": "[CH3] (methyl radical) + C[CH]OC(=O)CN", "enthalpy_of_homolysis_kj_per_mol": 376}
{"bond": "C-O", "radicals_formed": "CC(C)[O] + NC[C]=O", "enthalpy_of_homolysis_kj_per_mol": 422}
{"bond": "C-C", "radicals_formed": "CC(C)O[C]=O + [CH2]N", "enthalpy_of_homolysis_kj_per_mol": 360}
{"bond": "C-N", "radicals_formed": "[CH2]C(=O)OC(C)C + [NH2] (amino radical)", "enthalpy_of_homolysis_kj_per_mol": 345}
{"bond": "C-H", "radicals_formed": "[CH2]C(C)OC(=O)CN + [H] (hydrogen atom)", "enthalpy_of_homolysis_kj_per_mol": 430}
{"bond": "C-H", "radicals_formed": "C[C](C)OC(=O)CN + [H] (hydrogen atom)", "enthalpy_of_homolysis_kj_per_mol": 416}
{"bond": "C-H", "radicals_formed": "CC(C)OC(=O)[CH]N + [H] (hydrogen atom)", "enthalpy_of_homolysis_kj_per_mol": 339}
{"bond": "N-H", "radicals_formed": "CC(C)OC(=O)C[NH] + [H] (hydrogen atom)", "enthalpy_of_homolysis_kj_per_mol": 420}

CS(=O)(=O)c1nc2ccc(C(=O)O)cc2[nH]1

{"bond": "C-S", "radicals_formed": "[CH3] (methyl radical) + O=C(O)c1ccc2nc([S](=O)=O)[nH]c2c1", "enthalpy_of_homolysis_kj_per_mol": 313}
{"bond": "C-S", "radicals_formed": "C[S](=O)=O + O=C(O)c1ccc2n[c][nH]c2c1", "enthalpy_of_homolysis_kj_per_mol": 346}
{"bond": "C-C", "radicals_formed": "CS(=O)(=O)c1nc2cc[c]cc2[nH]1 + O=[C]O", "enthalpy_of_homolysis_kj_per_mol": 449}
{"bond": "C-O", "radicals_formed": "CS(=O)(=O)c1nc2ccc([C]=O)cc2[nH]1 + [OH] (hydroxyl radical)", "enthalpy_of_homolysis_kj_per_mol": 459}
{"bond": "C-H", "radicals_formed": "[CH2]S(=O)(=O)c1nc2ccc(C(=O)O)cc2[nH]1 + [H] (hydrogen atom)", "enthalpy_of_homolysis_kj_per_mol": 439}
{"bond": "C-H", "radicals_formed": "CS(=O)(=O)c1nc2[c]cc(C(=O)O)cc2[nH]1 + [H] (hydrogen atom)", "enthalpy_of_homolysis_kj_per_mol": 482}
{"bond": "C-H", "radicals_formed": "CS(=O)(=O)c1nc2c[c]c(C(=O)O)cc2[nH]1 + [H] (hydrogen atom)", "enthalpy_of_homolysis_kj_per_mol": 478}
{"bond": "O-H", "radicals_formed": "CS(=O)(=O)c1nc2ccc(C([O])=O)cc2[nH]1 + [H] (hydrogen atom)", "enthalpy_of_homolysis_kj_per_mol": 459}
{"bond": "C-H", "radicals_formed": "CS(=O)(=O)c1nc2ccc(C(=O)O)[c]c2[nH]1 + [H] (hydrogen atom)", "enthalpy_of_homolysis_kj_per_mol": 482}
{"bond": "N-H", "radicals_formed": "CS(=O)(=O)C1=Nc2ccc(C(=O)O)cc2[N]1 + [H] (hydrogen atom)", "enthalpy_of_homolysis_kj_per_mol": 435}

COC1CC(=O)NC1=O

{"bond": "C-O", "radicals_formed": "[CH3] (methyl radical) + [O]C1CC(=O)NC1=O", "enthalpy_of_homolysis_kj_per_mol": 360}
{"bond": "C-O", "radicals_formed": "C[O] (methoxy radical) + O=C1[CH]CC(=O)N1", "enthalpy_of_homolysis_kj_per_mol": 328}
{"bond": "C-H", "radicals_formed": "[CH2]OC1CC(=O)NC1=O + [H] (hydrogen atom)", "enthalpy_of_homolysis_kj_per_mol": 408}
{"bond": "C-H", "radicals_formed": "CO[C]1CC(=O)NC1=O + [H] (hydrogen atom)", "enthalpy_of_homolysis_kj_per_mol": 356}
{"bond": "C-H", "radicals_formed": "COC1[CH]C(=O)NC1=O + [H] (hydrogen atom)", "enthalpy_of_homolysis_kj_per_mol": 406}

C=CC[SiH2]c1ccc([N+](=O)[O-])cc1

{"bond": "C-C", "radicals_formed": "[CH]=C (vinyl radical) + [CH2][SiH2]c1ccc([N+](=O)[O-])cc1", "enthalpy_of_homolysis_kj_per_mol": 417}
{"bond": "C-Si", "radicals_formed": "[CH2]C=C (allyl radical) + O=[N+]([O-])c1ccc([SiH2])cc1", "enthalpy_of_homolysis_kj_per_mol": 304}
{"bond": "C-Si", "radicals_formed": "C=CC[SiH2] + O=[N+]([O-])c1cc[c]cc1", "enthalpy_of_homolysis_kj_per_mol": 423}
{"bond": "C-H", "radicals_formed": "[CH]=CC[SiH2]c1ccc([N+](=O)[O-])cc1 + [H] (hydrogen atom)", "enthalpy_of_homolysis_kj_per_mol": 467}
{"bond": "C-H", "radicals_formed": "C=[C]C[SiH2]c1ccc([N+](=O)[O-])cc1 + [H] (hydrogen atom)", "enthalpy_of_homolysis_kj_per_mol": 449}
{"bond": "C-H", "radicals_formed": "C=C[CH][SiH2]c1ccc([N+](=O)[O-])cc1 + [H] (hydrogen atom)", "enthalpy_of_homolysis_kj_per_mol": 361}
{"bond": "Si-H", "radicals_formed": "C=CC[SiH]c1ccc([N+](=O)[O-])cc1 + [H] (hydrogen atom)", "enthalpy_of_homolysis_kj_per_mol": 382}
{"bond": "C-H", "radicals_formed": "C=CC[SiH2]c1[c]cc([N+](=O)[O-])cc1 + [H] (hydrogen atom)", "enthalpy_of_homolysis_kj_per_mol": 468}
{"bond": "C-H", "radicals_formed": "C=CC[SiH2]c1c[c]c([N+](=O)[O-])cc1 + [H] (hydrogen atom)", "enthalpy_of_homolysis_kj_per_mol": 482}
{"bond": "C-N", "radicals_formed": "C=CC[SiH2]c1cc[c]cc1 + O=[N+][O-]", "enthalpy_of_homolysis_kj_per_mol": 306}

[SiH3]CC=CCl

{"bond": "C-Si", "radicals_formed": "[SiH3] + [CH2]C=CCl", "enthalpy_of_homolysis_kj_per_mol": 300}
{"bond": "C-C", "radicals_formed": "[CH2][SiH3] + [CH]=CCl", "enthalpy_of_homolysis_kj_per_mol": 423}
{"bond": "C-Cl", "radicals_formed": "[CH]=CC[SiH3] + [Cl] (chlorine atom)", "enthalpy_of_homolysis_kj_per_mol": 403}
{"bond": "Si-H", "radicals_formed": "[SiH2]CC=CCl + [H] (hydrogen atom)", "enthalpy_of_homolysis_kj_per_mol": 385}
{"bond": "C-H", "radicals_formed": "[SiH3][CH]C=CCl + [H] (hydrogen atom)", "enthalpy_of_homolysis_kj_per_mol": 355}
{"bond": "C-H", "radicals_formed": "[SiH3]C[C]=CCl + [H] (hydrogen atom)", "enthalpy_of_homolysis_kj_per_mol": 454}
{"bond": "C-H", "radicals_formed": "[SiH3]CC=[C]Cl + [H] (hydrogen atom)", "enthalpy_of_homolysis_kj_per_mol": 460}

C#CCPCC(F)F

{"bond": "C-C", "radicals_formed": "[C]#C + [CH2]PCC(F)F", "enthalpy_of_homolysis_kj_per_mol": 502}
{"bond": "C-P", "radicals_formed": "C#C[CH2] + FC(F)C[PH]", "enthalpy_of_homolysis_kj_per_mol": 260}
{"bond": "C-P", "radicals_formed": "C#CC[PH] + [CH2]C(F)F", "enthalpy_of_homolysis_kj_per_mol": 313}
{"bond": "C-C", "radicals_formed": "C#CCP[CH2] + F[CH]F", "enthalpy_of_homolysis_kj_per_mol": 381}
{"bond": "C-F", "radicals_formed": "C#CCPC[CH]F + [F] (fluorine atom)", "enthalpy_of_homolysis_kj_per_mol": 499}
{"bond": "C-H", "radicals_formed": "[C]#CCPCC(F)F + [H] (hydrogen atom)", "enthalpy_of_homolysis_kj_per_mol": 552}
{"bond": "C-H", "radicals_formed": "C#C[CH]PCC(F)F + [H] (hydrogen atom)", "enthalpy_of_homolysis_kj_per_mol": 357}
{"bond": "P-H", "radicals_formed": "C#CC[P]CC(F)F + [H] (hydrogen atom)", "enthalpy_of_homolysis_kj_per_mol": 339}
{"bond": "C-H", "radicals_formed": "C#CCP[CH]C(F)F + [H] (hydrogen atom)", "enthalpy_of_homolysis_kj_per_mol": 411}
{"bond": "C-H", "radicals_formed": "C#CCPC[C](F)F + [H] (hydrogen atom)", "enthalpy_of_homolysis_kj_per_mol": 418}

CC(=O)C1CCCCC1C

{"bond": "C-C", "radicals_formed": "[CH3] (methyl radical) + CC1CCCCC1[C]=O", "enthalpy_of_homolysis_kj_per_mol": 351}
{"bond": "C-C", "radicals_formed": "C[C]=O (acetyl radical) + CC1[CH]CCCC1", "enthalpy_of_homolysis_kj_per_mol": 345}
{"bond": "C-C", "radicals_formed": "CC(=O)C1[CH]CCCC1 + [CH3] (methyl radical)", "enthalpy_of_homolysis_kj_per_mol": 374}
{"bond": "C-H", "radicals_formed": "[CH2]C(=O)C1CCCCC1C + [H] (hydrogen atom)", "enthalpy_of_homolysis_kj_per_mol": 402}
{"bond": "C-H", "radicals_formed": "CC(=O)[C]1CCCCC1C + [H] (hydrogen atom)", "enthalpy_of_homolysis_kj_per_mol": 379}
{"bond": "C-H", "radicals_formed": "CC(=O)C1[CH]CCCC1C + [H] (hydrogen atom)", "enthalpy_of_homolysis_kj_per_mol": 417}
{"bond": "C-H", "radicals_formed": "CC(=O)C1C[CH]CCC1C + [H] (hydrogen atom)", "enthalpy_of_homolysis_kj_per_mol": 415}
{"bond": "C-H", "radicals_formed": "CC(=O)C1CC[CH]CC1C + [H] (hydrogen atom)", "enthalpy_of_homolysis_kj_per_mol": 415}
{"bond": "C-H", "radicals_formed": "CC(=O)C1CCC[CH]C1C + [H] (hydrogen atom)", "enthalpy_of_homolysis_kj_per_mol": 414}
{"bond": "C-H", "radicals_formed": "C[C]1CCCCC1C(C)=O + [H] (hydrogen atom)", "enthalpy_of_homolysis_kj_per_mol": 409}
{"bond": "C-H", "radicals_formed": "[CH2]C1CCCCC1C(C)=O + [H] (hydrogen atom)", "enthalpy_of_homolysis_kj_per_mol": 426}

NCc1c[nH]c(Cl)n1

{"bond": "C-N", "radicals_formed": "[NH2] (amino radical) + [CH2]c1c[nH]c(Cl)n1", "enthalpy_of_homolysis_kj_per_mol": 313}
{"bond": "C-C", "radicals_formed": "[CH2]N + Clc1n[c]c[nH]1", "enthalpy_of_homolysis_kj_per_mol": 430}
{"bond": "C-Cl", "radicals_formed": "NCc1c[nH][c]n1 + [Cl] (chlorine atom)", "enthalpy_of_homolysis_kj_per_mol": 414}
{"bond": "N-H", "radicals_formed": "[NH]Cc1c[nH]c(Cl)n1 + [H] (hydrogen atom)", "enthalpy_of_homolysis_kj_per_mol": 420}
{"bond": "C-H", "radicals_formed": "N[CH]c1c[nH]c(Cl)n1 + [H] (hydrogen atom)", "enthalpy_of_homolysis_kj_per_mol": 341}
{"bond": "C-H", "radicals_formed": "NCc1[c][nH]c(Cl)n1 + [H] (hydrogen atom)", "enthalpy_of_homolysis_kj_per_mol": 504}
{"bond": "N-H", "radicals_formed": "NCC1=C[N]C(Cl)=N1 + [H] (hydrogen atom)", "enthalpy_of_homolysis_kj_per_mol": 378}